**Calculated conformers of CC#CC(=O)/C=C\[C@H](O)C#N (gas phase, atoms numbered as in the SMILES, hydrogens last, ±0.004 eV)**

| conformer | shape | relative energy (eV) |
| --- | --- | --- |
| 1 | C3-C4-C6-C7 -161°; C6-C7-C8-O9 -75°; C7-C8-O9-H18 74°; hydrogen bond O9-H···O5 1.99 Å | 0.000 |
| 2 | C3-C4-C6-C7 161°; C6-C7-C8-O9 62°; C7-C8-O9-H18 -64°; hydrogen bond O9-H···O5 1.85 Å | 0.011 |
| 3 | C3-C4-C6-C7 174°; C6-C7-C8-O9 -159°; C7-C8-O9-H18 180° | 0.068 |
| 4 | C3-C4-C6-C7 -26°; C6-C7-C8-O9 -149°; C7-C8-O9-H18 178° | 0.108 |
| 5 | C3-C4-C6-C7 12°; C6-C7-C8-O9 -96°; C7-C8-O9-H18 -59° | 0.195 |